Bonds broken and formed, calculated (isolated molecules, 298.15 K, bond dissociation enthalpies in kJ/mol, ±2 kJ/mol)

COc1cncnn1 + S (hydrogen sulfide) -> Sc1cncnn1 + CO (methanol); broken C-O in COc1cncnn1 441, S-H in S (hydrogen sulfide) 380; formed C-S in Sc1cncnn1 359, O-H in CO (methanol) 438; ΔH 821 - 797 = 24 kJ/mol